Conformers, computed (gas phase, atoms numbered as in the SMILES, hydrogens last, from a machine-learned potential, ±0.4 kJ/mol)

C[S@](=O)[C@H](CC=O)C(=O)O

conformer: shape | ΔE (kJ/mol)
1: C1-S2-C4-C5 66°; S2-C4-C5-C6 160°; C4-C5-C6-O7 1°; S2-C4-C8-O9 104°; C4-C8-O10-H18 179° | 0.0
2: C1-S2-C4-C5 -179°; S2-C4-C5-C6 174°; C4-C5-C6-O7 -3°; S2-C4-C8-O9 -81°; C4-C8-O10-H18 -178° | 4.8
3: C1-S2-C4-C5 62°; S2-C4-C5-C6 152°; C4-C5-C6-O7 13°; S2-C4-C8-O9 13°; C4-C8-O10-H18 -2°; hydrogen bond O10-H···O7 1.81 Å | 4.9
4: C1-S2-C4-C5 -162°; S2-C4-C5-C6 77°; C4-C5-C6-O7 6°; S2-C4-C8-O9 -80°; C4-C8-O10-H18 -175° | 6.4
5: C1-S2-C4-C5 68°; S2-C4-C5-C6 -93°; C4-C5-C6-O7 2°; S2-C4-C8-O9 -4°; C4-C8-O10-H18 180° | 7.6

CC(C)c1ccc(CO)o1

1: C1-C2-C4-C5 -118°; C6-C7-C8-O9 114°; C7-C8-O9-H22 54° | 0.0
2: C1-C2-C4-C5 -121°; C6-C7-C8-O9 -109°; C7-C8-O9-H22 50° | 0.5
3: C1-C2-C4-C5 117°; C6-C7-C8-O9 -115°; C7-C8-O9-H22 -56° | 1.3
4: C1-C2-C4-C5 119°; C6-C7-C8-O9 -1°; C7-C8-O9-H22 179° | 9.1

OC/C=C/c1ccc(Cl)cc1

1: H12-O1-C2-C3 56°; O1-C2-C3-C4 -119°; C3-C4-C5-C6 -6° | 0.0
2: H12-O1-C2-C3 -65°; O1-C2-C3-C4 -6°; C3-C4-C5-C6 -13° | 1.7
3: H12-O1-C2-C3 -178°; O1-C2-C3-C4 0°; C3-C4-C5-C6 7° | 3.1
4: H12-O1-C2-C3 -67°; O1-C2-C3-C4 -117°; C3-C4-C5-C6 6° | 6.2

COC(=O)[C@H](C)c1cc2c(N)cncc2c(OCN)c1Cl

1: C1-O2-C3-O4 3°; O2-C3-C5-C6 166°; C3-C5-C7-C8 -126°; C9-C10-N11-H30 169°; C15-C16-O17-C18 -105° | 0.0
2: C1-O2-C3-O4 3°; O2-C3-C5-C6 165°; C3-C5-C7-C8 -128°; C9-C10-N11-H30 -168°; C15-C16-O17-C18 95° | 0.4
3: C1-O2-C3-O4 3°; O2-C3-C5-C6 167°; C3-C5-C7-C8 -127°; C9-C10-N11-H30 42°; C15-C16-O17-C18 -80° | 1.1
4: C1-O2-C3-O4 1°; O2-C3-C5-C6 -86°; C3-C5-C7-C8 112°; C9-C10-N11-H30 -42°; C15-C16-O17-C18 79° | 1.6
5: C1-O2-C3-O4 -2°; O2-C3-C5-C6 -16°; C3-C5-C7-C8 -123°; C9-C10-N11-H30 168°; C15-C16-O17-C18 -80° | 6.4

N[C@H](/N=C/c1cc2ccnnc2cn1)Nc1nnsn1

1: H21-N1-C2-N3 -169°; N1-C2-N3-C4 23°; N3-C4-C5-C6 0°; N1-C2-N15-C16 -73°; C2-N15-C16-N17 -164° | 0.0
2: H21-N1-C2-N3 50°; N1-C2-N3-C4 127°; N3-C4-C5-C6 -1°; N1-C2-N15-C16 -171°; C2-N15-C16-N17 -161° | 2.2
3: H21-N1-C2-N3 63°; N1-C2-N3-C4 103°; N3-C4-C5-C6 6°; N1-C2-N15-C16 -77°; C2-N15-C16-N17 -167° | 4.5
4: H21-N1-C2-N3 171°; N1-C2-N3-C4 125°; N3-C4-C5-C6 -2°; N1-C2-N15-C16 -171°; C2-N15-C16-N17 25° | 5.6
5: H21-N1-C2-N3 63°; N1-C2-N3-C4 76°; N3-C4-C5-C6 5°; N1-C2-N15-C16 -78°; C2-N15-C16-N17 16° | 7.0

N[C@H](/N=C\c1cc2ccnnc2cn1)Nc1nnsn1

1: H21-N1-C2-N3 172°; N1-C2-N3-C4 92°; N3-C4-C5-C6 -38°; N1-C2-N15-C16 -77°; C2-N15-C16-N17 -168° | 0.0
2: H21-N1-C2-N3 172°; N1-C2-N3-C4 97°; N3-C4-C5-C6 154°; N1-C2-N15-C16 -173°; C2-N15-C16-N17 -161° | 7.4
3: H21-N1-C2-N3 175°; N1-C2-N3-C4 101°; N3-C4-C5-C6 148°; N1-C2-N15-C16 -175°; C2-N15-C16-N17 23° | 8.7
4: H21-N1-C2-N3 -78°; N1-C2-N3-C4 102°; N3-C4-C5-C6 146°; N1-C2-N15-C16 -163°; C2-N15-C16-N17 -11° | 8.9